Computed bond strengths (isolated molecules, 298.15 K, from a machine-learned potential, ±0.5 kcal/mol):

**C=C(C)CC(N)C(=O)O**

bond: radicals formed | bond dissociation enthalpy (kcal/mol)
C-C: [CH2]C(=C)C + N[CH]C(=O)O | 58.1
C-H: C=C(C)C[C](N)C(=O)O + hydrogen atom, [H] | 78.3
C-N: C=C(C)C[CH]C(=O)O + amino radical, [NH2] | 81.9
C-C: C=C(C)C[CH]N + O=[C]O | 85.5
C-H: [CH2]C(=C)CC(N)C(=O)O + hydrogen atom, [H] | 90.0
C-H: C=C(C)[CH]C(N)C(=O)O + hydrogen atom, [H] | 90.1
C-C: C=[C]CC(N)C(=O)O + methyl radical, [CH3] | 100.1
C-C: C=[C]C + [CH2]C(N)C(=O)O | 100.3
N-H: C=C(C)CC([NH])C(=O)O + hydrogen atom, [H] | 102.8
C-O: C=C(C)CC(N)[C]=O + hydroxyl radical, [OH] | 109.6
O-H: C=C(C)CC(N)C([O])=O + hydrogen atom, [H] | 110.6
C-H: [CH]=C(C)CC(N)C(=O)O + hydrogen atom, [H] | 112.0

**C=C(C)CC(N)c1cccs1**

C-C: [CH2]C(=C)C + N[CH]c1cccs1 | 57.5
C-N: C=C(C)C[CH]c1cccs1 + amino radical, [NH2] | 72.8
C-H: C=C(C)C[C](N)c1cccs1 + hydrogen atom, [H] | 77.5
C-H: [CH2]C(=C)CC(N)c1cccs1 + hydrogen atom, [H] | 88.4
C-H: C=C(C)[CH]C(N)c1cccs1 + hydrogen atom, [H] | 89.2
C-C: C=[C]CC(N)c1cccs1 + methyl radical, [CH3] | 99.2
C-C: C=[C]C + [CH2]C(N)c1cccs1 | 100.1
C-C: C=C(C)C[CH]N + [c]1cccs1 | 101.0
N-H: C=C(C)CC([NH])c1cccs1 + hydrogen atom, [H] | 101.9
C-H: [CH]=C(C)CC(N)c1cccs1 + hydrogen atom, [H] | 111.9
C-H: C=C(C)CC(N)c1c[c]cs1 + hydrogen atom, [H] | 115.1
C-H: C=C(C)CC(N)c1[c]ccs1 + hydrogen atom, [H] | 115.2
C-H: C=C(C)CC(N)c1cc[c]s1 + hydrogen atom, [H] | 117.3

**C=CC(C)N**

C-C: C=C[CH]N + methyl radical, [CH3] | 68.4
C-N: C=C[CH]C + amino radical, [NH2] | 71.5
C-H: C=C[C](C)N + hydrogen atom, [H] | 76.3
C-C: vinyl radical, [CH]=C + C[CH]N | 93.4
N-H: C=CC(C)[NH] + hydrogen atom, [H] | 101.2
C-H: [CH2]C(N)C=C + hydrogen atom, [H] | 102.1
C-H: C=[C]C(C)N + hydrogen atom, [H] | 107.9
C-H: [CH]=CC(C)N + hydrogen atom, [H] | 111.0

**C=CC(N)CCO**

C-C: C=C[CH]N + [CH2]CO | 70.7
C-N: C=C[CH]CCO + amino radical, [NH2] | 75.1
C-H: C=C[C](N)CCO + hydrogen atom, [H] | 77.4
C-C: [CH2]C(N)C=C + [CH2]O | 89.5
C-H: C=CC(N)C[CH]O + hydrogen atom, [H] | 92.9
C-C: vinyl radical, [CH]=C + N[CH]CCO | 95.2
C-O: [CH2]CC(N)C=C + hydroxyl radical, [OH] | 96.6
C-H: C=CC(N)[CH]CO + hydrogen atom, [H] | 101.3
N-H: C=CC([NH])CCO + hydrogen atom, [H] | 101.6
O-H: C=CC(N)CC[O] + hydrogen atom, [H] | 107.1
C-H: C=[C]C(N)CCO + hydrogen atom, [H] | 108.6
C-H: [CH]=CC(N)CCO + hydrogen atom, [H] | 111.2